## Electron affinities of radicals, computed (isolated molecules, 298.15 K, machine-learned potential, ±0.6 kcal/mol)

| radical | anion | electron affinity (kcal/mol) |
| --- | --- | --- |
| CC(=O)OCNS(=O)(=O)[CH]c1ccccc1 | CC(=O)OCNS(=O)(=O)[CH-]c1ccccc1 | 52.4 |
| [CH2]C(=O)OCNS(=O)(=O)Cc1ccccc1 | [CH2-]C(=O)OCNS(=O)(=O)Cc1ccccc1 | 59.2 |
| [C]#CCC(C)OC | [C-]#CCC(C)OC | 69.0 |
| CC(=O)OC[N]S(=O)(=O)Cc1ccccc1 | CC(=O)OC[N-]S(=O)(=O)Cc1ccccc1 | 82.8 |
| C=Cc1cc(C([O])=O)cc(C(F)(F)F)n1 | C=Cc1cc(C(=O)[O-])cc(C(F)(F)F)n1 | 98.3 |